**Torsional profiles (calculated, isolated molecules, the rest relaxed at each angle, atoms numbered as in the SMILES, hydrogens last, ±0.1 kcal/mol)**

CO[C@@H]1COCO1

C1-O2-C3-C4 angle (degrees): torsional energy (kcal/mol)
- 0: 7.0
- 30: 4.3
- 60: 2.3
- 90: 4.4
- 120: 5.5
- 150: 2.7
- 180: 0.0
- 210: 1.8
- 240: 4.4
- 270: 4.1
- 300: 5.0
- 330: 7.1

CSC1=NCCO1

C1-S2-C3-N4 angle (degrees): torsional energy (kcal/mol)
- 0: 0.0
- 30: 1.5
- 60: 5.0
- 90: 6.5
- 120: 4.7
- 150: 2.7
- 180: 2.3
- 210: 2.7
- 240: 4.7
- 270: 6.5
- 300: 5.0
- 330: 1.5